Acidities (calculated, isolated molecules, 298.15 K, from a machine-learned potential, ±2 kJ/mol):

NN1CCOC(C(=O)O)C1

ion formed,atom,deprotonation enthalpy (kJ/mol)
NN1CCOC(C(=O)[O-])C1,O,1427.7
NN1CCO[C-](C(=O)O)C1,C,1522.9
[NH-]N1CCOC(C(=O)O)C1,N,1590.0

NN1CCOC(C=O)C1

ion formed,atom,deprotonation enthalpy (kJ/mol)
NN1CCO[C-](C=O)C1,C,1501.2

NN1CCOC(Cl)C1

ion formed,atom,deprotonation enthalpy (kJ/mol)
[NH-]N1CCOC(Cl)C1,N,1601.0

NN1CCOC(F)C1

ion formed,atom,deprotonation enthalpy (kJ/mol)
[NH-]N1CCOC(F)C1,N,1608.2

NN1CCOC(S)C1

ion formed,atom,deprotonation enthalpy (kJ/mol)
NN1CCOC([S-])C1,S,1449.4

O=C(O)C1CN(C(=O)O)CCO1

ion formed,atom,deprotonation enthalpy (kJ/mol)
O=C(O)C1CN(C(=O)[O-])CCO1,O,1400.0
O=C([O-])C1CN(C(=O)O)CCO1,O,1404.5
O=C(O)[C-]1CN(C(=O)O)CCO1,C,1511.5